Computed enthalpies of homolysis (isolated molecules, 298.15 K, ±0.5 kcal/mol)

CC(=O)C1CCCCC1Cc1ccccc1:

bond: radicals formed | enthalpy of homolysis (kcal/mol)
- C-H: CC(=O)C1CCCCC1Cc1cc[c]cc1 + [H] | 112.8
- C-H: CC(=O)C1CCCCC1Cc1c[c]ccc1 + [H] | 112.4
- C-H: CC(=O)C1CCCCC1Cc1[c]cccc1 + [H] | 112.1
- C-C: [CH2]C1CCCCC1C(C)=O + [c]1ccccc1 | 103.8
- C-H: CC(=O)C1[CH]CCCC1Cc1ccccc1 + [H] | 99.6
- C-H: CC(=O)C1CC[CH]CC1Cc1ccccc1 + [H] | 99.2
- C-H: CC(=O)C1CCC[CH]C1Cc1ccccc1 + [H] | 99.1
- C-H: CC(=O)C1C[CH]CCC1Cc1ccccc1 + [H] | 99.1
- C-H: CC(=O)C1CCCC[C]1Cc1ccccc1 + [H] | 97.0
- C-H: [CH2]C(=O)C1CCCCC1Cc1ccccc1 + [H] | 96.0
- C-H: CC(=O)[C]1CCCCC1Cc1ccccc1 + [H] | 89.2
- C-H: CC(=O)C1CCCCC1[CH]c1ccccc1 + [H] | 87.8
- C-C: [CH3] + O=[C]C1CCCCC1Cc1ccccc1 | 84.1
- C-C: C[C]=O + [CH]1CCCCC1Cc1ccccc1 | 82.9
- C-C: CC(=O)C1[CH]CCCC1 + [CH2]c1ccccc1 | 77.8

CC(=O)C1CCCCC1O:

- O-H: CC(=O)C1CCCCC1[O] + [H] | 107.7
- C-H: CC(=O)C1CCC[CH]C1O + [H] | 100.1
- C-H: CC(=O)C1C[CH]CCC1O + [H] | 99.3
- C-H: CC(=O)C1[CH]CCCC1O + [H] | 99.2
- C-H: CC(=O)C1CC[CH]CC1O + [H] | 99.1
- C-O: CC(=O)C1[CH]CCCC1 + [OH] | 98.2
- C-H: [CH2]C(=O)C1CCCCC1O + [H] | 96.2
- C-H: CC(=O)C1CCCC[C]1O + [H] | 94.0
- C-H: CC(=O)[C]1CCCCC1O + [H] | 91.4
- C-C: C[C]=O + OC1[CH]CCCC1 | 85.2
- C-C: [CH3] + O=[C]C1CCCCC1O | 84.9

CC(=O)C1CCCCC1S:

- C-H: CC(=O)C1CCC[CH]C1S + [H] | 99.6
- C-H: CC(=O)C1[CH]CCCC1S + [H] | 99.4
- C-H: CC(=O)C1C[CH]CCC1S + [H] | 99.3
- C-H: CC(=O)C1CC[CH]CC1S + [H] | 99.2
- C-H: [CH2]C(=O)C1CCCCC1S + [H] | 96.1
- C-H: CC(=O)C1CCCC[C]1S + [H] | 94.5
- C-H: CC(=O)[C]1CCCCC1S + [H] | 89.2
- S-H: CC(=O)C1CCCCC1[S] + [H] | 88.1
- C-C: [CH3] + O=[C]C1CCCCC1S | 85.2
- C-C: C[C]=O + SC1[CH]CCCC1 | 82.7
- C-S: CC(=O)C1[CH]CCCC1 + [SH] | 75.8